Heats of reaction (calculated, gas phase, 298.15 K, ±0.7 kcal/mol)

reaction: ΔH (kcal/mol)
NC(=O)C1CC(=O)N(c2ccccc2)C1 + C -> CC1CC(=O)N(c2ccccc2)C1 + NC=O: 7.3
NC(=O)C1CC(=O)N(c2ccccc2)C1 + ClCl -> NC(=O)C1CN(c2ccccc2)C(=O)C1Cl + Cl: -27.8
NC(=O)C1CC(=O)N(c2ccccc2)C1 + ClCl -> NC(=O)C1(Cl)CC(=O)N(c2ccccc2)C1 + Cl: -30.0
NC(=O)C1CC(=O)N(c2ccccc2)C1 + O -> N + O=C(O)C1CC(=O)N(c2ccccc2)C1: 1.5
NC(=O)N1CC(C(F)(F)F)CC1=O + ClCl -> NC(=O)N1C(=O)CC(C(F)(F)F)C1Cl + Cl: -28.9
NC(=O)N1CC(C(F)(F)F)CC1=O + O -> N + O=C(O)N1CC(C(F)(F)F)CC1=O: 3.7
NC(=O)N1CC(C(F)(F)F)CC1=O + C -> CC1CC(=O)N(C(N)=O)C1 + FC(F)F: 6.9
NC(=O)N1CC(C(F)(F)F)CC1=O + ClCl -> NC(=O)N1CC(Cl)(C(F)(F)F)CC1=O + Cl: -25.5
NC(=O)N1CC(C2CC2)CC1=O + [H][H] -> CC(C)C1CC(=O)N(C(N)=O)C1: -37.8
NC(=O)N1CC(C2CC2)CC1=O + O -> N + O=C(O)N1CC(C2CC2)CC1=O: 2.8
NC(=O)N1CC(C2CC2)CC1=O + ClCl -> NC(=O)N1CC(C2CC2)C(Cl)C1=O + Cl: -26.6
NC(=O)N1CC(C2CC2)CC1=O + [H][H] -> CCCC1CC(=O)N(C(N)=O)C1: -36.1
NC(=O)N1CC(C=O)CC1=O + ClCl -> NC(=O)N1CC(C=O)C(Cl)C1=O + Cl: -25.5
NC(=O)N1CC(C=O)CC1=O + C -> C=O + CC1CC(=O)N(C(N)=O)C1: 8.5
NC(=O)N1CC(C=O)CC1=O + C#N -> N#CC(O)C1CC(=O)N(C(N)=O)C1: -13.3
NC(=O)N1CC(C=O)CC1=O + [H][H] -> NC(=O)N1CC(CO)CC1=O: -18.6
NC(=O)N1CC(Cl)CC1=O + ClCl -> NC(=O)N1CC(Cl)(Cl)CC1=O + Cl: -26.1
NC(=O)N1CC(Cl)CC1=O + O -> N + O=C(O)N1CC(Cl)CC1=O: 3.5
NC(=O)N1CC(Cl)CC1=O -> NC(=O)N1C=CCC1=O + Cl: 12.2
NC(=O)N1CC(Cl)CC1=O -> NC(=O)N1CC=CC1=O + Cl: 10.0
NC(=O)N1CC(F)CC1=O + O -> N + O=C(O)N1CC(F)CC1=O: 3.4
NC(=O)N1CC(F)CC1=O + ClCl -> NC(=O)N1C(=O)CC(F)C1Cl + Cl: -29.4
NC(=O)N1CC(F)CC1=O + ClCl -> NC(=O)N1CC(F)C(Cl)C1=O + Cl: -24.7
NC(=O)N1CC(N)CC1=O + ClCl -> NC(=O)N1C(=O)CC(N)C1Cl + Cl: -31.2
NC(=O)N1CC(N)CC1=O + ClCl -> NC(=O)N1CC(N)C(Cl)C1=O + Cl: -26.7
NC(=O)N1CC(N)CC1=O + O -> N + NC1CC(=O)N(C(=O)O)C1: 2.8
NC(=O)N1CC(O)CC1=O -> NC(=O)N1CC(=O)CC1=O + [H][H]: 16.4
NC(=O)N1CC(O)CC1=O + O -> N + O=C(O)N1CC(O)CC1=O: 3.1
NC(=O)N1CC(O)CC1=O -> NC(=O)N1CC=CC1=O + O: 6.3
NC(=O)N1CC(O)CC1=O + ClCl -> NC(=O)N1CC(O)(Cl)CC1=O + Cl: -32.2